**Calculated acidities (isolated molecules, 298.15 K, machine-learned potential, ±2 kJ/mol)**

**NNC1CC(CO)CCCC1Br**

ion formed: atom, deprotonation enthalpy (kJ/mol)
- NNC1CC(C[O-])CCCC1Br: O, 1521.7
- N[N-]C1CC(CO)CCCC1Br: N, 1574.3

**CC(=O)CSCN**

- CC(=O)[CH-]SCN: C, 1469.1
- [CH2-]C(=O)CSCN: C, 1489.5

**Cc1cnn[nH]1**

- Cc1cnn[n-]1: N, 1437.1

**CS(=O)CC(Br)C1CC1**

- [CH2-]S(=O)CC(Br)C1CC1: C, 1533.3

**Nc1cccc(C(=O)CS)c1**

- Nc1cccc(C(=O)C[S-])c1: S, 1431.8
- Nc1cccc(C(=O)[CH-]S)c1: C, 1466.1
- [NH-]c1cccc(C(=O)CS)c1: N, 1489.6

**COC(CCl)(NC(C)=O)OC**

- COC(CCl)([N-]C(C)=O)OC: N, 1462.1
- [CH2-]C(=O)NC(CCl)(OC)OC: C, 1545.7

**CCc1cnccc1CN**

- CCc1cnccc1C[NH-]: N, 1602.6